## Calculated isomers (isolated molecules, 298.15 K, from a machine-learned potential, ±0.012 eV)

### C13H9F3O2

| isomer | enthalpy above the lowest of these (eV) |
| --- | --- |
| C#C[C@@H]1C(=O)OC[C@H]1c1ccc(C(F)(F)F)cc1 | 0.000 |
| C#C[C@@H]1C(=O)OC[C@@H]1c1ccc(C(F)(F)F)cc1 | 0.024 |

### C4H8O2

| isomer | enthalpy above the lowest of these (eV) |
| --- | --- |
| O[C@@H]1CCCO1 | 0.000 |
| C/C(=C/O)CO | 0.482 |